# Conformers of ON[C@@H](O)[C@H]1CN(/C=C/c2cc[nH]n2)CO1, calculated (gas phase, atoms numbered as in the SMILES, hydrogens last, machine-learned potential, ±0.004 eV)

| conformer | shape | ΔE (eV) |
| --- | --- | --- |
| 1 | H17-O1-N2-C3 123°; O1-N2-C3-O4 52°; N2-C3-O4-H20 -51°; N2-C3-C5-C6 -177°; C6-N7-C8-C9 -14° | 0.000 |
| 2 | H17-O1-N2-C3 122°; O1-N2-C3-O4 53°; N2-C3-O4-H20 -50°; N2-C3-C5-C6 -176°; C6-N7-C8-C9 145° | 0.034 |
| 3 | H17-O1-N2-C3 47°; O1-N2-C3-O4 -53°; N2-C3-O4-H20 162°; N2-C3-C5-C6 70°; C6-N7-C8-C9 147°; hydrogen bond O1-H···O4 2.15 Å; hydrogen bond O4-H···O16 2.19 Å | 0.072 |
| 4 | H17-O1-N2-C3 -87°; O1-N2-C3-O4 -45°; N2-C3-O4-H20 47°; N2-C3-C5-C6 -178°; C6-N7-C8-C9 -20°; hydrogen bond O1-H···O16 2.21 Å; hydrogen bond O4-H···O1 2.15 Å | 0.076 |